A distorted molecule, computed positions (Å), displacements from the relaxed shape (Å), forces (eV/Å, ±0.009) and work on the way back, half of force times distance (eV). Atoms in the order of the SMILES, hydrogens last

C/C=C\C(=O)CCC(C)=O:

C1: at (2.755, 1.369, -1.481); moved by (-0.012, 0.006, -0.012); force (1.473, 0.429, 0.553); work (0.011)
C2: at (2.938, 0.011, -0.923); moved by (0.004, 0.028, 0.002); force (-1.111, -1.656, 0.882); work (0.025)
C3: at (2.048, -0.716, -0.152); moved by (-0.022, -0.006, 0.015); force (1.953, 1.531, -1.804); work (0.040)
C4: at (0.753, -0.255, 0.244); moved by (0.006, -0.021, -0.046); force (-1.408, 0.267, 1.233); work (0.035)
O5: at (0.384, 0.907, 0.204); moved by (0.002, -0.018, -0.004); force (0.098, 0.412, -0.355); work (0.003)
C6: at (-0.182, -1.276, 0.873); moved by (-0.030, 0.014, -0.026); force (1.160, -0.754, 0.458); work (0.029)
C7: at (-1.504, -0.687, 1.272); moved by (-0.003, 0.028, 0.003); force (0.443, -1.338, -0.450); work (0.020)
C8: at (-2.258, -0.319, 0.052); moved by (0.033, -0.012, 0.012); force (-1.229, 1.445, 0.223); work (0.028)
C9: at (-3.250, 0.810, 0.244); moved by (0.041, 0.011, 0.024); force (-0.823, -0.694, -1.551); work (0.039)
O10: at (-2.111, -0.850, -1.014); moved by (0.013, 0.012, 0.010); force (0.242, -0.538, -0.612); work (0.005)
H11: at (1.727, 1.627, -1.502); moved by (0.003, -0.025, 0.025); force (-0.814, 0.376, -0.210); work (0.009)
H12: at (3.261, 1.472, -2.446); moved by (0.027, 0.035, 0.003); force (-0.303, -0.112, 0.086); work (0.006)
H13: at (3.273, 2.094, -0.807); moved by (0.004, 0.014, 0.009); force (-0.424, -0.390, -0.380); work (0.005)
H14: at (3.836, -0.540, -1.187); moved by (-0.026, -0.022, -0.010); force (0.111, 0.233, 0.039); work (0.004)
H15: at (2.320, -1.703, 0.117); moved by (-0.012, 0.017, -0.006); force (0.211, -0.818, 0.224); work (0.009)
H16: at (-0.262, -2.121, 0.186); moved by (0.001, -0.022, 0.011); force (-0.330, 0.087, -0.040); work (0.001)
H17: at (0.325, -1.706, 1.758); moved by (-0.032, 0.004, -0.011); force (-0.025, 0.269, -0.278); work (-0.002)
H18: at (-2.076, -1.448, 1.801); moved by (0.026, 0.010, -0.002); force (-0.183, -0.017, 0.098); work (0.003)
H19: at (-1.389, 0.149, 1.916); moved by (0.002, 0.004, -0.013); force (0.110, 0.766, 0.524); work (0.002)
H20: at (-3.887, 0.658, 1.085); moved by (0.021, 0.040, -0.016); force (-0.432, -0.359, 0.763); work (0.018)
H21: at (-3.894, 0.918, -0.654); moved by (0.019, 0.025, 0.010); force (0.513, -0.082, 0.507); work (-0.006)
H22: at (-2.749, 1.723, 0.424); moved by (-0.005, -0.005, 0.034); force (0.768, 0.942, 0.090); work (0.003)

Sum of the work: 0.284 eV. Energy above the relaxed shape: 0.282 eV